Geometry, calculated (gas phase, Å, at the energy minimum)

CCOc1cc(N)c(NN)c([C@@H](O)[C@@]2(N)CC[C@H]3CC[C@@H]3C2)c1, C17H28N4O2:

Rotational constants (GHz): 0.364, 0.167, 0.125

51
CCOc1cc(N)c(NN)c([C@@H](O)[C@@]2(N)CC[C@H]3CC[C@@H]3C2)c1
H 5.558 2.464 -0.577
H -0.277 -0.606 1.390
C -1.080 1.980 -0.646
H 1.421 4.189 -1.303
C -0.984 -0.246 0.639
C -1.230 -3.208 1.257
N -1.195 4.126 -1.714
N -2.491 1.920 -0.883
H -1.202 -0.332 -2.158
C -0.430 3.128 -1.115
C -1.144 -1.391 -0.404
H 0.852 -1.087 -1.172
H 3.584 3.620 -1.569
H -2.961 -2.072 0.542
H 0.504 -5.717 1.856
O 3.002 2.367 -0.037
H -0.980 -2.491 2.045
H -2.263 -3.221 -0.614
C 0.946 3.293 -0.932
H 1.600 0.449 0.775
H -2.051 3.748 -2.098
H 0.096 -2.588 -1.669
H -4.145 2.515 0.073
H -2.831 3.372 0.442
H -0.690 4.700 -2.369
C 3.695 3.522 -0.485
C 0.085 -4.719 1.960
H 5.718 4.219 -0.428
C 0.255 -1.927 -0.810
H -2.742 0.935 -0.950
H -2.194 -1.618 -2.142
C 1.015 1.179 0.232
O -2.212 -0.012 1.299
H -0.187 -4.423 -0.136
N -3.167 2.420 0.330
N -1.849 -0.853 -1.576
H 3.267 4.412 -0.015
H 0.524 -4.225 2.827
H -1.983 -4.555 2.923
H -2.490 0.917 1.218
C -0.352 1.004 0.054
H 5.244 3.249 0.974
C -1.466 -4.559 1.966
C -2.031 -2.510 0.187
C 1.031 -2.727 0.256
H -1.929 -5.288 1.301
H 1.944 -3.129 -0.189
C 5.144 3.352 -0.105
H 1.331 -2.089 1.091
C 0.073 -3.793 0.725
C 1.663 2.309 -0.265

CCOc1cc(N)c(NN)c([C@@H](O)[C@]2(N)CC[C@@H]3CC[C@@H]3C2)c1, C17H28N4O2:

Rotational constants (GHz): 0.300, 0.200, 0.138

51
CCOc1cc(N)c(NN)c([C@@H](O)[C@]2(N)CC[C@@H]3CC[C@@H]3C2)c1
H -1.231 2.708 2.559
H 0.073 2.437 -2.395
C 2.425 2.716 0.509
H 2.119 -1.152 -2.295
H 2.572 1.860 1.174
H -2.842 -3.610 -0.682
C -1.990 -2.945 -0.732
C 0.827 1.293 -0.869
H 0.383 -0.267 -3.249
C -1.371 -2.547 0.447
C -0.429 -1.586 -1.995
H 1.446 4.632 0.704
H -1.674 -2.508 -3.961
C 0.178 -1.173 -0.804
H 1.221 2.622 2.990
H 1.767 -0.261 0.242
N 0.105 1.459 -2.139
C 1.325 -0.178 -0.757
C -0.068 1.612 0.348
H 1.375 -1.950 -4.602
H -1.683 -3.098 4.890
C -0.299 -1.660 0.418
C 2.053 2.230 -0.889
H 3.373 3.255 0.484
N 1.218 -2.048 -3.603
H 0.327 1.104 1.234
C 1.298 3.601 1.028
C -1.325 -2.667 2.822
H 0.917 -3.009 -3.470
H -0.613 3.636 -0.175
C 0.875 3.539 2.515
H -1.427 -1.584 2.928
C -0.120 3.100 0.637
H -0.261 -2.915 2.843
N 0.030 -1.222 -3.305
H -1.068 1.203 0.187
H -1.101 4.415 2.105
O 2.355 -0.428 -1.687
H 1.148 4.381 3.147
H -2.585 -3.715 -3.177
H 0.185 -1.346 1.329
C -0.603 3.448 2.064
H 1.811 3.109 -1.495
H -0.856 1.153 -2.033
O -1.891 -3.080 1.586
H -3.130 -3.155 3.874
H 2.878 1.723 -1.383
H -1.951 -4.468 3.804
C -1.526 -2.469 -1.952
N -2.167 -2.803 -3.134
C -2.069 -3.393 3.915